Computed enthalpies of homolysis (isolated molecules, 298.15 K, some bonds left out, machine-learned potential, ±0.02 eV):

C#Cc1cc(C=O)cc(OC(C)=O)n1:

bond: radicals formed; enthalpy of homolysis (eV)
C-H: [C]#Cc1cc(C=O)cc(OC(C)=O)n1 + [H] (hydrogen atom); 5.809
C-C: [C]#C + CC(=O)Oc1cc(C=O)c[c]n1; 5.808
C-H: C#Cc1[c]c(C=O)cc(OC(C)=O)n1 + [H] (hydrogen atom); 5.016
C-H: C#Cc1cc(C=O)[c]c(OC(C)=O)n1 + [H] (hydrogen atom); 4.964
C-H: C#Cc1cc(C=O)cc(OC([CH2])=O)n1 + [H] (hydrogen atom); 4.273
C-O: C#Cc1cc(C=O)c[c]n1 + CC([O])=O; 4.265
C-C: C#Cc1c[c]cc(OC(C)=O)n1 + [CH]=O (formyl radical); 4.205
C-C: C#Cc1cc(C=O)cc(O[C]=O)n1 + [CH3] (methyl radical); 4.042
C-H: C#Cc1cc([C]=O)cc(OC(C)=O)n1 + [H] (hydrogen atom); 3.980
C-O: C#Cc1cc(C=O)cc([O])n1 + C[C]=O (acetyl radical); 3.538

C#Cc1cc(CN)nc(C(C)=O)c1:

C-C: [C]#C + CC(=O)c1c[c]cc(CN)n1; 5.985
C-H: [C]#Cc1cc(CN)nc(C(C)=O)c1 + [H] (hydrogen atom); 5.810
C-H: C#Cc1[c]c(C(C)=O)nc(CN)c1 + [H] (hydrogen atom); 5.060
C-H: C#Cc1[c]c(CN)nc(C(C)=O)c1 + [H] (hydrogen atom); 4.964
N-H: C#Cc1cc(C[NH])nc(C(C)=O)c1 + [H] (hydrogen atom); 4.317
C-H: C#Cc1cc(CN)nc(C([CH2])=O)c1 + [H] (hydrogen atom); 4.140
C-C: C#Cc1c[c]nc(CN)c1 + C[C]=O (acetyl radical); 4.060
C-C: C#Cc1c[c]nc(C(C)=O)c1 + [CH2]N; 4.034
C-C: C#Cc1cc([C]=O)nc(CN)c1 + [CH3] (methyl radical); 3.841
C-H: C#Cc1cc([CH]N)nc(C(C)=O)c1 + [H] (hydrogen atom); 3.307
C-N: C#Cc1cc([CH2])nc(C(C)=O)c1 + [NH2] (amino radical); 3.252

C#Cc1cc(Cl)cc(C(N)=O)n1:

C-H: [C]#Cc1cc(Cl)cc(C(N)=O)n1 + [H] (hydrogen atom); 5.810
C-C: [C]#C + NC(=O)c1cc(Cl)c[c]n1; 5.808
C-H: C#Cc1cc(Cl)[c]c(C(N)=O)n1 + [H] (hydrogen atom); 5.109
N-H: C#Cc1cc(Cl)cc(C([NH])=O)n1 + [H] (hydrogen atom); 5.069
C-H: C#Cc1[c]c(Cl)cc(C(N)=O)n1 + [H] (hydrogen atom); 5.043
C-N: C#Cc1cc(Cl)cc([C]=O)n1 + [NH2] (amino radical); 4.594
C-C: C#Cc1cc(Cl)c[c]n1 + N[C]=O; 4.336
C-Cl: C#Cc1c[c]cc(C(N)=O)n1 + [Cl] (chlorine atom); 4.156

C#Cc1cc(S)cc(F)n1:

C-C: [C]#C + Fc1cc(S)c[c]n1; 5.807
C-H: [C]#Cc1cc(S)cc(F)n1 + [H] (hydrogen atom); 5.806
C-F: C#Cc1cc(S)c[c]n1 + [F] (fluorine atom); 5.454
C-H: C#Cc1cc(S)[c]c(F)n1 + [H] (hydrogen atom); 5.011
C-H: C#Cc1[c]c(S)cc(F)n1 + [H] (hydrogen atom); 5.007
C-S: C#Cc1c[c]cc(F)n1 + [SH] (sulfanyl radical); 3.841
S-H: C#Cc1cc([S])cc(F)n1 + [H] (hydrogen atom); 3.685

C#Cc1cc(SC)cc(C)n1:

C-C: [C]#C + CSc1c[c]nc(C)c1; 5.738
C-H: C#Cc1cc(SC)[c]c(C)n1 + [H] (hydrogen atom); 4.881
C-C: C#Cc1cc(SC)c[c]n1 + [CH3] (methyl radical); 4.332
C-H: C#Cc1cc(SC)cc([CH2])n1 + [H] (hydrogen atom); 3.966
C-S: C#Cc1c[c]cc(C)n1 + C[S]; 3.770
C-S: C#Cc1cc([S])cc(C)n1 + [CH3] (methyl radical); 3.095